A distorted molecule: calculated positions (Å) and forces (kJ/mol/Å, ±0.9); atoms in the order of the SMILES, hydrogens last

CSC[C@](N)(O)CO:

Energy above the relaxed shape: 287.5 kJ/mol

atom x y z Fx Fy Fz
C1 1.396 0.337 2.225 81.1 -222.2 -189.7
S2 -0.202 0.993 1.838 -43.7 68.7 -64.4
C3 -0.873 -0.286 0.778 533.5 24.0 -238.3
C4 -0.386 -0.415 -0.806 -28.5 -90.3 368.9
N5 -1.320 -1.367 -1.387 26.9 -132.7 511.0
O6 1.028 -0.895 -0.659 -94.4 467.4 -199.7
C7 -0.537 0.895 -1.544 193.2 -51.3 291.8
O8 0.596 1.736 -1.289 77.1 -439.7 -1106.1
H9 2.059 0.024 1.333 -116.4 87.5 121.4
H10 1.250 -0.585 2.776 1.3 -16.6 24.3
H11 1.898 1.013 2.842 72.0 112.6 82.7
H12 -1.842 -0.252 0.769 -545.3 57.7 11.3
H13 -0.577 -1.206 1.190 38.7 -129.8 56.9
H14 -1.113 -2.301 -0.844 -81.4 213.6 -122.0
H15 -0.901 -1.524 -2.205 144.1 -111.3 -441.7
H16 1.380 0.122 -0.864 -13.3 -347.3 66.9
H17 -1.507 1.213 -1.321 -118.3 141.1 104.0
H18 -0.582 0.806 -2.525 24.8 -95.4 -450.1
H19 0.468 2.014 -0.534 -151.2 464.0 1173.1